Calculated geometry (isolated molecules, Å, at the energy minimum)

35
C11H20O4
H -1.4065 1.0318 -1.6434
C -1.6568 1.0477 1.1161
H 2.9682 -4.5390 -0.9708
H 0.2937 -0.9357 1.0631
H -3.3034 -0.1117 1.8748
C 0.7048 0.0608 0.8838
H -0.8423 0.8600 3.1190
C 1.4944 -0.4569 -1.4502
H 2.3332 -0.3193 -2.1331
H 1.2483 -4.3851 -0.5152
C -1.3648 1.5979 2.5088
H -2.2982 1.8387 3.0168
C 1.1499 -1.9422 -1.5052
C -0.3174 3.1671 -0.7072
O 0.2468 2.2376 0.1930
H -1.3906 3.3025 -0.5497
H 2.3602 0.9669 -0.1277
O 2.2266 -2.6772 -1.1788
C -0.3728 0.9491 0.2652
H -2.8054 -0.6173 0.2676
C 2.0149 -4.0928 -1.2281
H -1.8321 -1.0494 1.6739
O 0.4527 0.3366 -1.9639
C 1.9105 -0.0204 -0.0464
H -0.1398 2.8778 -1.7446
H 1.0103 0.4737 1.8443
H 0.1792 4.1144 -0.5148
H 1.7052 -4.3928 -2.2255
O 0.0872 -2.4192 -1.8047
H -2.3028 1.7677 0.6032
H -1.1281 -0.5952 -1.0258
H -0.7539 2.4964 2.4594
C -2.4389 -0.2605 1.2279
H 2.6592 -0.7095 0.3404
C -0.6918 0.3975 -1.1218
SMILES: COC(=O)[C@@H]1CC[C@](OC)(C(C)C)CO1

37
C13H18N2O4
C 0.6799 -0.9118 -2.8743
C -0.2858 -0.7564 -1.7287
C -0.8059 -2.9496 1.2121
H -1.6207 -3.6455 1.3891
O 1.0524 -0.0312 -3.6075
C -0.4574 -0.6531 0.7794
N 0.8892 3.1035 4.3221
C 0.8257 3.2983 1.9397
H -2.0017 0.6382 1.5088
H 1.1862 0.0660 -0.3820
N -0.3965 1.5616 3.0264
H 2.3386 -3.4517 -3.9466
C -2.0392 0.6787 -0.6568
O -1.3892 -1.7177 0.8453
C 0.0837 2.0656 4.1720
H 1.0843 -1.6880 -0.3248
H -0.2262 1.5552 5.0743
C 0.4920 -0.7773 -0.4072
H -1.6595 0.5339 -2.7763
H -0.4070 1.3754 -1.8892
H 1.6612 -2.1574 -4.9734
C 1.2525 3.7138 3.1790
H 0.1155 -0.6140 1.7119
O 1.1176 -2.1818 -2.9693
H -0.2166 -2.8449 2.1276
H 1.9111 4.5661 3.2797
H -0.9530 -1.6215 -1.7392
C -1.0938 0.5300 -1.8449
O -0.4485 1.7645 0.7254
H -2.5781 1.6243 -0.7120
H -0.1657 -3.3490 0.4220
H 2.9628 -1.7818 -3.8349
C 2.0843 -2.3996 -4.0022
C -1.3095 0.6083 0.6707
H -2.7771 -0.1248 -0.6621
C -0.0219 2.1839 1.9212
H 1.1164 3.7898 1.0246
SMILES: COC(=O)[C@@H]1CC[C@H](Oc2ccncn2)[C@@H](OC)C1

27
C9H12N2O3S
C -3.6468 -3.2003 -2.0090
S -1.9479 -3.5078 -2.0577
C -0.7277 0.3384 0.1194
N -3.9736 -1.9664 -1.7951
C 0.6321 0.1253 0.8168
H 1.0325 1.5988 -1.5255
H 1.8128 -1.1583 -0.4770
H 1.5024 2.6722 3.8268
C 0.9734 0.5100 -1.5564
O 0.7762 2.4798 1.3381
C -0.4762 0.1189 -1.3666
H -1.0563 1.3667 0.2645
O -0.5441 -1.3012 -1.6877
H 2.6255 0.3601 -0.1166
H 2.9304 2.7498 2.7827
C 1.0485 1.3367 1.6105
C 2.3266 2.0994 3.4101
H 1.3796 0.1616 -2.5036
C -1.7658 -1.8084 -1.7671
O 1.8279 0.9938 2.6486
H 0.6282 -0.7298 1.4875
H -1.1823 0.6398 -2.0070
H -4.3759 -3.9811 -2.1501
N -2.8769 -1.1485 -1.6492
H -1.5068 -0.3190 0.4957
H 2.9263 1.6602 4.1986
C 1.6581 -0.0909 -0.3307
SMILES: COC(=O)[C@@H]1CC[C@@H](Oc2nncs2)C1

40
C12H21N4O2P
H 3.4557 -1.7176 -2.1547
H 3.1159 1.6874 0.3811
O -1.2626 2.9357 1.9413
H 3.2636 0.7665 1.8774
H 2.0150 2.6114 2.7487
H 1.0452 0.4872 -0.1792
H -0.3566 -0.8087 -0.7532
C 1.6438 0.0721 0.6381
H -0.1477 -0.7702 1.6162
C 2.5500 1.1853 1.1646
H -2.7827 -0.1577 -0.8045
H 0.1472 1.3256 3.3407
H -2.2896 3.4631 0.2126
C -0.9035 1.7062 1.5601
H 1.3978 -3.3100 -1.0098
C -2.9955 -0.7071 -1.7058
N -3.8645 -0.3834 -2.6379
N -3.7603 -1.3522 -3.5839
C 0.3491 1.2522 2.2723
C -0.0677 -1.7322 -1.2545
H -1.1472 -3.4696 -2.0057
H 1.2976 -0.6569 2.6318
H 0.5920 -2.8488 0.4685
N -2.8733 -2.2289 -3.2510
C -1.3197 -2.5839 -1.3989
O -1.5185 1.0661 0.7375
H 3.9485 -0.1984 -1.4176
N -2.3788 -1.8427 -2.0620
H 1.2566 2.9363 1.2061
H -3.2979 2.8489 1.5332
H 2.3403 -0.3359 -2.1473
H 0.2924 -1.4634 -2.2486
C 1.5706 2.1374 1.8767
C 3.1017 -0.8657 -1.5747
H -2.5478 4.4631 1.6703
P 2.4951 -1.4524 0.0587
C 1.0167 -2.4477 -0.4562
C 0.7284 -0.1650 1.8396
H -1.6790 -2.9015 -0.4196
C -2.4301 3.4556 1.2898
SMILES: COC(=O)[C@@H]1CC[C@@H]([P@](C)CCCn2cnnn2)C1

44
C12H20FNO6S4
H -0.8062 -2.3117 -4.2877
H 1.6506 1.3168 -0.8878
H 1.1059 -0.3064 -1.3068
H 0.1635 2.9983 0.0720
H 0.1130 2.6555 2.5097
O 2.2648 -0.3840 3.5385
H 1.7085 0.7379 5.7988
C 1.5063 -0.0097 0.7642
C -1.5564 -0.2795 -2.6156
C 1.8917 0.7102 3.1894
N 1.6694 -2.5813 1.8598
S -1.1024 1.3646 -2.0556
C -0.4655 2.2043 0.4827
O -0.4005 -1.2491 2.1112
H -0.8231 0.1415 -4.5792
H -2.5899 0.1772 -4.4449
C -1.7212 -1.8020 -4.5966
H -3.7790 -3.0383 -1.7716
H -2.0141 -2.9533 -1.8973
H -0.7321 -0.9204 -2.2844
H -1.7735 -1.8462 -5.6833
O -2.2911 2.1483 -1.8859
C 2.3299 1.5017 5.3404
C 0.0314 1.7844 1.8639
O -0.0438 1.8419 -2.9024
H 2.0953 -2.1453 2.6720
C 1.4127 1.1040 1.8083
H -1.0882 0.2183 -0.0527
S 0.6086 -1.5846 1.1619
C -0.4249 0.9967 -0.4422
H -0.6834 1.0982 2.3153
S -3.0487 -0.7935 -1.7306
H 2.3412 -2.9409 1.1968
H 2.2356 2.4442 5.8660
H 2.1331 1.8513 1.4559
C -2.9507 -2.5209 -2.2505
F 2.8374 -0.3671 0.6132
O 1.8792 1.7659 4.0027
O 0.2620 -2.1721 -0.0965
H 3.3635 1.1675 5.3267
C 1.0069 0.4926 -0.5770
H -1.4803 2.5900 0.5544
C -1.6893 -0.3494 -4.1308
S -3.1463 -2.7556 -4.0247
SMILES: COC(=O)[C@@H]1CC[C@@H](S(=O)(=O)[C@@H]2CCSCS2)C[C@]1(F)S(N)(=O)=O